Conformers, calculated (isolated molecules, atoms numbered as in the SMILES, hydrogens last, ±0.4 kJ/mol):

c1ccc(CS[C@H]2CC[C@@H]3CCC[C@@H]32)cc1:

| conformer | shape | ΔE (kJ/mol) |
| --- | --- | --- |
| 1 | C3-C4-C5-S6 -113°; C4-C5-S6-C7 57°; C5-S6-C7-C8 71° | 0.00 |
| 2 | C3-C4-C5-S6 -66°; C4-C5-S6-C7 -59°; C5-S6-C7-C8 176° | 3.26 |
| 3 | C3-C4-C5-S6 -112°; C4-C5-S6-C7 58°; C5-S6-C7-C8 70° | 3.57 |
| 4 | C3-C4-C5-S6 139°; C4-C5-S6-C7 -61°; C5-S6-C7-C8 170° | 4.50 |
| 5 | C3-C4-C5-S6 67°; C4-C5-S6-C7 59°; C5-S6-C7-C8 69° | 6.85 |

C=C[C@H](OC/C=C/NC(C)=O)c1ccc(C)cc1:

| conformer | shape | ΔE (kJ/mol) |
| --- | --- | --- |
| 1 | C1-C2-C3-O4 134°; C2-C3-O4-C5 156°; C3-O4-C5-C6 75°; O4-C5-C6-C7 -108°; C6-C7-N8-C9 -167° | 0.00 |
| 2 | C1-C2-C3-O4 -125°; C2-C3-O4-C5 153°; C3-O4-C5-C6 65°; O4-C5-C6-C7 -109°; C6-C7-N8-C9 -169° | 2.45 |
| 3 | C1-C2-C3-O4 -120°; C2-C3-O4-C5 96°; C3-O4-C5-C6 78°; O4-C5-C6-C7 9°; C6-C7-N8-C9 174° | 3.92 |
| 4 | C1-C2-C3-O4 -2°; C2-C3-O4-C5 160°; C3-O4-C5-C6 -82°; O4-C5-C6-C7 -9°; C6-C7-N8-C9 -177° | 5.93 |
| 5 | C1-C2-C3-O4 132°; C2-C3-O4-C5 166°; C3-O4-C5-C6 180°; O4-C5-C6-C7 -2°; C6-C7-N8-C9 -180° | 6.49 |